Bonds broken and formed, computed (gas phase, 298.15 K, bond dissociation enthalpies in kJ/mol, ±2 kJ/mol):

Cc1ccc(CO)s1 + ammonia (N) → Cc1ccc(CN)s1 + water (O)
Broken: C-O in Cc1ccc(CO)s1 327.8, N-H in ammonia (N) 448.6
Formed: C-N in Cc1ccc(CN)s1 293.4, O-H in water (O) 496.4
ΔH = 776.4 - 789.8 = -13.4 kJ/mol

N#CCN=CC[N+](=O)[O-] + hydrogen peroxide (OO) → N#CCO + O=[N+]([O-])CC=NO
Broken: C-N in N#CCN=CC[N+](=O)[O-] 275.8, O-O in hydrogen peroxide (OO) 209.5
Formed: C-O in N#CCO 348.4, N-O in O=[N+]([O-])CC=NO 266.1
ΔH = 485.3 - 614.5 = -129.2 kJ/mol

C=CC(O)CC(=O)CF + hydrogen fluoride (F) → C=CC(O)CF + O=CCF
Broken: C-C in C=CC(O)CC(=O)CF 364.1, F-H in hydrogen fluoride (F) 570.3
Formed: C-F in C=CC(O)CF 477.0, C-H in O=CCF 376.6
ΔH = 934.4 - 853.6 = 80.8 kJ/mol

NCc1nc(Br)cs1 + chlorine (ClCl) → hydrogen chloride (Cl) + NCc1nc(Br)c(Cl)s1
Broken: H-C in NCc1nc(Br)cs1 497.1, Cl-Cl in chlorine (ClCl) 242.0
Formed: H-Cl in hydrogen chloride (Cl) 431.1, C-Cl in NCc1nc(Br)c(Cl)s1 408.2
ΔH = 739.1 - 839.3 = -100.2 kJ/mol

CC1CS1 + hydrogen peroxide (OO) → CC1(O)CS1 + water (O)
Broken: C-H in CC1CS1 418.6, O-O in hydrogen peroxide (OO) 209.5
Formed: C-O in CC1(O)CS1 411.2, H-O in water (O) 496.4
ΔH = 628.1 - 907.6 = -279.5 kJ/mol

CC#CC(C)CC=O + methane (C) → CC(C)CC=O + propyne (C#CC)
Broken: C-C in CC#CC(C)CC=O 512.5, C-H in methane (C) 438.0
Formed: C-C in CC(C)CC=O 369.8, C-H in propyne (C#CC) 558.1
ΔH = 950.5 - 927.9 = 22.6 kJ/mol